Torsional energies (calculated, gas phase, the rest relaxed at each angle, atoms numbered as in the SMILES, hydrogens last, machine-learned potential, ±0.1 kcal/mol):

CS(=O)(=O)CP:

| C1-S2-C5-P6 angle (degrees) | energy (kcal/mol) |
| --- | --- |
| 0 | 3.8 |
| 30 | 2.1 |
| 60 | 0.0 |
| 90 | 0.9 |
| 120 | 2.7 |
| 150 | 1.8 |
| 180 | 1.0 |
| 210 | 1.8 |
| 240 | 2.7 |
| 270 | 0.9 |
| 300 | 0.0 |
| 330 | 2.1 |

CBCC#N:

| C1-B2-C3-C4 angle (degrees) | energy (kcal/mol) |
| --- | --- |
| 0 | 0.0 |
| 30 | 0.8 |
| 60 | 2.3 |
| 90 | 2.3 |
| 120 | 2.0 |
| 150 | 1.1 |
| 180 | 1.7 |
| 210 | 1.1 |
| 240 | 2.0 |
| 270 | 2.3 |
| 300 | 2.3 |
| 330 | 0.8 |